## Electron affinities of radicals, computed (gas phase, 298.15 K, machine-learned potential, ±2 kJ/mol)

radical: anion | electron affinity (kJ/mol)
- [NH]N1CCN=N1: [NH-]N1CCN=N1 | 81.4
- [O]C(=O)CC1CN=NN1: O=C([O-])CC1CN=NN1 | 388.5
- O=C(O)[CH]C1CN=NN1: O=C(O)[CH-]C1CN=NN1 | 229.9
- O=C(O)CC1CN=N[N]1: O=C(O)CC1CN=N[N-]1 | 292.2
- O=C(O)[CH]N1CCN=N1: O=C(O)[CH-]N1CCN=N1 | 163.9